**Bonds broken and formed (calculated, isolated molecules, 298.15 K, bond dissociation enthalpies in kcal/mol, from a machine-learned potential, ±0.5 kcal/mol)**

O=CC1CCCC1C1CC1 + Cl -> O=CC1CCC(Cl)C1C1CC1 + [H][H]; broken C-H in O=CC1CCCC1C1CC1 97.8, Cl-H in Cl 103.0; formed C-Cl in O=CC1CCC(Cl)C1C1CC1 84.7, H-H in [H][H] 104.1; ΔH 200.8 - 188.8 = 12.0 kcal/mol

O=CC1CCCC1Cl + [H][H] -> Cl + O=CC1CCCC1; broken Cl-C in O=CC1CCCC1Cl 82.6, H-H in [H][H] 104.1; formed Cl-H in Cl 103.0, C-H in O=CC1CCCC1 96.8; ΔH 186.7 - 199.8 = -13.1 kcal/mol

O=P(O)(O)C1CCCC1c1ccccc1 + ClCl -> Cl + O=P(O)(O)C1CCCC1c1cccc(Cl)c1; broken H-C in O=P(O)(O)C1CCCC1c1ccccc1 112.7, Cl-Cl in ClCl 57.8; formed H-Cl in Cl 103.0, C-Cl in O=P(O)(O)C1CCCC1c1cccc(Cl)c1 97.0; ΔH 170.5 - 200.0 = -29.5 kcal/mol